Reaction enthalpies from bond strengths, calculated (isolated molecules, 298.15 K, bond dissociation enthalpies in kJ/mol, from a machine-learned potential, ±1.8 kJ/mol):

O=CCOCBr + hydrogen, [H][H] → OCBr + acetaldehyde, CC=O
Broken: O-C in O=CCOCBr 320.4, H-H in hydrogen, [H][H] 435.4
Formed: O-H in OCBr 439.5, C-H in acetaldehyde, CC=O 398.6
ΔH = 755.8 - 838.1 = -82.3 kJ/mol